A distorted molecule: calculated positions (bohr) and forces (hartree/bohr, ±0.00018); atoms in the order of the SMILES, hydrogens last

## COP(=O)(OC)O/C=C/CO

Energy above the relaxed shape: 0.3377 hartree

atom,x (bohr),y (bohr),z (bohr),Fx (hartree/bohr),Fy (hartree/bohr),Fz (hartree/bohr)
C1,-6.140,0.324,1.439,-0.1382,0.0997,0.0332
O2,-3.870,0.998,0.691,0.0340,0.0525,-0.0543
P3,-1.397,0.001,1.631,-0.0462,-0.1463,0.1709
O4,-1.613,-2.743,2.466,0.0135,0.0344,-0.0577
O5,-0.931,1.172,4.267,-0.0594,0.0959,-0.0426
C6,0.685,0.850,6.171,0.0954,-0.1690,-0.1422
O7,0.677,0.897,-0.013,-0.0388,0.1375,0.0949
C8,1.686,-0.389,-1.580,0.1673,0.0685,-0.2012
C9,3.176,0.748,-3.476,-0.0239,-0.0303,0.0775
C10,4.581,-0.614,-5.246,-0.0456,-0.1429,-0.1088
O11,3.482,-0.246,-8.157,0.4787,-0.0046,0.0274
H12,-7.852,1.105,0.092,0.0513,-0.0076,0.0246
H13,-6.799,1.139,3.409,0.0239,-0.0116,-0.0355
H14,-6.656,-1.461,1.487,0.0006,-0.0963,0.0019
H15,2.670,1.278,5.446,-0.0221,-0.0064,0.0217
H16,0.302,1.429,7.770,-0.0480,0.0817,0.1486
H17,0.363,-1.456,6.432,0.0297,0.0477,0.0034
H18,1.234,-2.056,-1.877,-0.0435,-0.1653,-0.0143
H19,3.724,2.544,-3.067,0.0080,0.0577,0.0047
H20,6.503,-1.132,-5.790,0.0058,0.0348,0.0166
H21,3.981,-2.967,-5.070,0.0089,0.0606,0.0044
H22,2.060,-0.213,-8.103,-0.4514,0.0091,0.0268

Bond to hydrogen, length, relaxed length, force on H away from its neighbour:
C1–H12 2.314 2.046 -0.0548
C1–H13 2.231 2.054 -0.0426
C1–H14 1.859 2.056 0.0924
C6–H15 2.156 2.055 -0.0289
C6–H16 1.743 2.048 0.1740
C6–H17 2.343 2.056 -0.0507
C8–H18 1.753 2.045 0.1709
C9–H19 1.922 2.045 0.0572
C10–H20 2.064 2.057 -0.0077
C10–H21 2.435 2.067 -0.0604
O11–H22 1.423 1.812 0.4522